Binding of pairs of molecules (calculated, isolated molecules, best geometry found, against the relaxed molecules far apart, ±0.004 eV)

pair: interaction energy (eV)
- C[S@@](=O)[C@@H]1CS1 with CN: -0.320